## Electron affinities of radicals (calculated, gas phase, 298.15 K, from a machine-learned potential, ±0.5 kcal/mol)

| radical | anion | electron affinity (kcal/mol) |
| --- | --- | --- |
| [O]CC1CCCC(S)N1 | [O-]CC1CCCC(S)N1 | 51.8 |
| OCC1CCCC([S])N1 | OCC1CCCC([S-])N1 | 54.7 |
| [S]C1CCCC(C2CC2)N1 | [S-]C1CCCC(C2CC2)N1 | 51.7 |
| [S]C1CCCC(S)N1 | [S-]C1CCCC(S)N1 | 57.6 |
| [S]C1CCCC(c2ccccc2)N1 | [S-]C1CCCC(c2ccccc2)N1 | 53.8 |
| c1ccc(C2CCCC(C3CC3)[N]2)cc1 | c1ccc(C2CCCC(C3CC3)[N-]2)cc1 | 30.1 |
| c1ccc(CC2CCCC[N]2)cc1 | c1ccc(CC2CCCC[N-]2)cc1 | 25.3 |
| BrC1=N[N]CC1 | BrC1=N[N-]CC1 | 36.7 |
| [C]#CCC1=NNCC1 | [C-]#CCC1=NNCC1 | 72.1 |
| C#CCC1=N[N]CC1 | C#CCC1=N[N-]CC1 | 29.1 |
| C=CCC1=N[N]CC1 | C=CCC1=N[N-]CC1 | 26.7 |
| CC#CC1=N[N]CC1 | CC#CC1=N[N-]CC1 | 32.0 |
| [CH2]C(=O)CC1=NNCC1 | [CH2-]C(=O)CC1=NNCC1 | 48.8 |
| CC(=O)[CH]C1=NNCC1 | CC(=O)[CH-]C1=NNCC1 | 42.3 |
| CC(=O)CC1=N[N]CC1 | CC(=O)CC1=N[N-]CC1 | 33.5 |